Acidities (calculated, isolated molecules, 298.15 K, ±2 kJ/mol):

O=C(O)C1CCCC(F)N1:

| ion formed | atom | deprotonation enthalpy (kJ/mol) |
| --- | --- | --- |
| O=C([O-])C1CCCC(F)N1 | O | 1413 |
| O=C(O)[C-]1CCCC(F)N1 | C | 1528 |

O=C(O)C1CCCC([N+](=O)[O-])N1:

| ion formed | atom | deprotonation enthalpy (kJ/mol) |
| --- | --- | --- |
| O=C([O-])C1CCCC([N+](=O)[O-])N1 | O | 1397 |
| O=C(O)C1CCC[C-]([N+](=O)[O-])N1 | C | 1445 |
| O=C(O)[C-]1CCCC([N+](=O)[O-])N1 | C | 1509 |